**Bond dissociation enthalpies (computed, gas phase, 298.15 K, from a machine-learned potential, ±0.019 eV)**

C[N+]([O-])=CC(F)(F)F:

| bond | radicals formed | bond dissociation enthalpy (eV) |
| --- | --- | --- |
| C-C | [CH]=[N+](C)[O-] + F[C](F)F | 4.682 |
| C-F | C[N+]([O-])=C[C](F)F + [F] | 4.572 |
| C-H | [CH2][N+]([O-])=CC(F)(F)F + [H] | 4.212 |
| C-H | C[N+]([O-])=[C]C(F)(F)F + [H] | 5.064 |

C[N+]([O-])=CC(N)=O:

| bond | radicals formed | bond dissociation enthalpy (eV) |
| --- | --- | --- |
| C-C | [CH]=[N+](C)[O-] + N[C]=O | 4.658 |
| C-N | C[N+]([O-])=C[C]=O + [NH2] | 4.517 |
| C-H | [CH2][N+]([O-])=CC(N)=O + [H] | 4.149 |
| C-H | C[N+]([O-])=[C]C(N)=O + [H] | 5.073 |
| N-H | C[N+]([O-])=CC([NH])=O + [H] | 5.053 |

C[N+]([O-])=CC1CO1:

| bond | radicals formed | bond dissociation enthalpy (eV) |
| --- | --- | --- |
| C-C | [CH]=[N+](C)[O-] + [CH]1CO1 | 4.862 |
| C-H | [CH2][N+]([O-])=CC1CO1 + [H] | 4.117 |
| C-H | C[N+]([O-])=[C]C1CO1 + [H] | 4.959 |
| C-H | C[N+]([O-])=C[C]1CO1 + [H] | 3.691 |
| C-H | C[N+]([O-])=CC1[CH]O1 + [H] | 4.480 |